Bonds broken and formed (computed, gas phase, 298.15 K, bond dissociation enthalpies in kcal/mol, ±0.5 kcal/mol)

Cc1ncc(N)cn1 + hydrogen chloride (Cl) → NCl + Cc1ncccn1: ΔH 31.8 kcal/mol
  broken: N-C in Cc1ncc(N)cn1 104.7, Cl-H in hydrogen chloride (Cl) 103.0
  formed: N-Cl in NCl 61.3, C-H in Cc1ncccn1 114.6